Calculated bond strengths (gas phase, 298.15 K, ±2 kJ/mol)

O=[N+]([O-])c1cnccc1Cc1ccccc1

{"bond": "C-N", "radicals_formed": "O=[N+][O-] + [c]1cnccc1Cc1ccccc1", "bond_dissociation_enthalpy_kj_per_mol": 294}
{"bond": "C-H", "radicals_formed": "O=[N+]([O-])c1cnccc1[CH]c1ccccc1 + hydrogen atom ([H])", "bond_dissociation_enthalpy_kj_per_mol": 354}
{"bond": "C-C", "radicals_formed": "O=[N+]([O-])c1[c]ccnc1 + benzyl radical ([CH2]c1ccccc1)", "bond_dissociation_enthalpy_kj_per_mol": 387}
{"bond": "C-C", "radicals_formed": "[CH2]c1ccncc1[N+](=O)[O-] + phenyl radical ([c]1ccccc1)", "bond_dissociation_enthalpy_kj_per_mol": 387}
{"bond": "C-H", "radicals_formed": "O=[N+]([O-])c1cn[c]cc1Cc1ccccc1 + hydrogen atom ([H])", "bond_dissociation_enthalpy_kj_per_mol": 453}
{"bond": "C-H", "radicals_formed": "O=[N+]([O-])c1[c]nccc1Cc1ccccc1 + hydrogen atom ([H])", "bond_dissociation_enthalpy_kj_per_mol": 456}
{"bond": "C-H", "radicals_formed": "O=[N+]([O-])c1cnccc1Cc1[c]cccc1 + hydrogen atom ([H])", "bond_dissociation_enthalpy_kj_per_mol": 471}
{"bond": "C-H", "radicals_formed": "O=[N+]([O-])c1cnccc1Cc1c[c]ccc1 + hydrogen atom ([H])", "bond_dissociation_enthalpy_kj_per_mol": 472}
{"bond": "C-H", "radicals_formed": "O=[N+]([O-])c1cnccc1Cc1cc[c]cc1 + hydrogen atom ([H])", "bond_dissociation_enthalpy_kj_per_mol": 473}
{"bond": "C-H", "radicals_formed": "O=[N+]([O-])c1cnc[c]c1Cc1ccccc1 + hydrogen atom ([H])", "bond_dissociation_enthalpy_kj_per_mol": 475}

O=Cc1cocc1-c1ccccc1

{"bond": "C-H", "radicals_formed": "O=[C]c1cocc1-c1ccccc1 + hydrogen atom ([H])", "bond_dissociation_enthalpy_kj_per_mol": 375}
{"bond": "C-C", "radicals_formed": "formyl radical ([CH]=O) + [c]1cocc1-c1ccccc1", "bond_dissociation_enthalpy_kj_per_mol": 435}
{"bond": "C-H", "radicals_formed": "O=Cc1cocc1-c1[c]cccc1 + hydrogen atom ([H])", "bond_dissociation_enthalpy_kj_per_mol": 471}
{"bond": "C-H", "radicals_formed": "O=Cc1cocc1-c1c[c]ccc1 + hydrogen atom ([H])", "bond_dissociation_enthalpy_kj_per_mol": 471}
{"bond": "C-H", "radicals_formed": "O=Cc1cocc1-c1cc[c]cc1 + hydrogen atom ([H])", "bond_dissociation_enthalpy_kj_per_mol": 472}
{"bond": "C-H", "radicals_formed": "O=Cc1[c]occ1-c1ccccc1 + hydrogen atom ([H])", "bond_dissociation_enthalpy_kj_per_mol": 500}
{"bond": "C-H", "radicals_formed": "O=Cc1co[c]c1-c1ccccc1 + hydrogen atom ([H])", "bond_dissociation_enthalpy_kj_per_mol": 504}
{"bond": "C-C", "radicals_formed": "O=Cc1[c]coc1 + phenyl radical ([c]1ccccc1)", "bond_dissociation_enthalpy_kj_per_mol": 523}

CP(C)(=O)c1cccc(CCc2ccccc2)c1

{"bond": "C-C", "radicals_formed": "[CH2]c1cccc(P(C)(C)=O)c1 + benzyl radical ([CH2]c1ccccc1)", "bond_dissociation_enthalpy_kj_per_mol": 284}
{"bond": "C-P", "radicals_formed": "methyl radical ([CH3]) + C[P](=O)c1cccc(CCc2ccccc2)c1", "bond_dissociation_enthalpy_kj_per_mol": 357}
{"bond": "C-H", "radicals_formed": "CP(C)(=O)c1cccc(C[CH]c2ccccc2)c1 + hydrogen atom ([H])", "bond_dissociation_enthalpy_kj_per_mol": 376}
{"bond": "C-H", "radicals_formed": "CP(C)(=O)c1cccc([CH]Cc2ccccc2)c1 + hydrogen atom ([H])", "bond_dissociation_enthalpy_kj_per_mol": 377}
{"bond": "C-P", "radicals_formed": "C[P](C)=O + [c]1cccc(CCc2ccccc2)c1", "bond_dissociation_enthalpy_kj_per_mol": 413}
{"bond": "C-H", "radicals_formed": "[CH2]P(C)(=O)c1cccc(CCc2ccccc2)c1 + hydrogen atom ([H])", "bond_dissociation_enthalpy_kj_per_mol": 430}
{"bond": "C-C", "radicals_formed": "[CH2]Cc1cccc(P(C)(C)=O)c1 + phenyl radical ([c]1ccccc1)", "bond_dissociation_enthalpy_kj_per_mol": 442}
{"bond": "C-C", "radicals_formed": "CP(C)(=O)c1c[c]ccc1 + [CH2]Cc1ccccc1", "bond_dissociation_enthalpy_kj_per_mol": 443}
{"bond": "C-H", "radicals_formed": "CP(C)(=O)c1[c]c(CCc2ccccc2)ccc1 + hydrogen atom ([H])", "bond_dissociation_enthalpy_kj_per_mol": 467}
{"bond": "C-H", "radicals_formed": "CP(C)(=O)c1cccc(CCc2[c]cccc2)c1 + hydrogen atom ([H])", "bond_dissociation_enthalpy_kj_per_mol": 470}
{"bond": "C-H", "radicals_formed": "CP(C)(=O)c1cc[c]c(CCc2ccccc2)c1 + hydrogen atom ([H])", "bond_dissociation_enthalpy_kj_per_mol": 470}
{"bond": "C-H", "radicals_formed": "CP(C)(=O)c1c[c]cc(CCc2ccccc2)c1 + hydrogen atom ([H])", "bond_dissociation_enthalpy_kj_per_mol": 471}
{"bond": "C-H", "radicals_formed": "CP(C)(=O)c1cccc(CCc2c[c]ccc2)c1 + hydrogen atom ([H])", "bond_dissociation_enthalpy_kj_per_mol": 471}
{"bond": "C-H", "radicals_formed": "CP(C)(=O)c1[c]ccc(CCc2ccccc2)c1 + hydrogen atom ([H])", "bond_dissociation_enthalpy_kj_per_mol": 472}
{"bond": "C-H", "radicals_formed": "CP(C)(=O)c1cccc(CCc2cc[c]cc2)c1 + hydrogen atom ([H])", "bond_dissociation_enthalpy_kj_per_mol": 473}

FC(F)c1ccc2nocc2c1

{"bond": "C-H", "radicals_formed": "F[C](F)c1ccc2nocc2c1 + hydrogen atom ([H])", "bond_dissociation_enthalpy_kj_per_mol": 381}
{"bond": "C-F", "radicals_formed": "fluorine atom ([F]) + F[CH]c1ccc2nocc2c1", "bond_dissociation_enthalpy_kj_per_mol": 439}
{"bond": "C-C", "radicals_formed": "F[CH]F + [c]1ccc2nocc2c1", "bond_dissociation_enthalpy_kj_per_mol": 445}
{"bond": "C-H", "radicals_formed": "FC(F)c1[c]cc2nocc2c1 + hydrogen atom ([H])", "bond_dissociation_enthalpy_kj_per_mol": 475}
{"bond": "C-H", "radicals_formed": "FC(F)c1[c]c2conc2cc1 + hydrogen atom ([H])", "bond_dissociation_enthalpy_kj_per_mol": 481}
{"bond": "C-H", "radicals_formed": "FC(F)c1c[c]c2nocc2c1 + hydrogen atom ([H])", "bond_dissociation_enthalpy_kj_per_mol": 483}
{"bond": "C-H", "radicals_formed": "FC(F)c1ccc2no[c]c2c1 + hydrogen atom ([H])", "bond_dissociation_enthalpy_kj_per_mol": 498}

CN(C)CNC(=O)OCc1ccccc1

{"bond": "C-O", "radicals_formed": "CN(C)CNC([O])=O + benzyl radical ([CH2]c1ccccc1)", "bond_dissociation_enthalpy_kj_per_mol": 322}
{"bond": "C-N", "radicals_formed": "C[N]C + [CH2]NC(=O)OCc1ccccc1", "bond_dissociation_enthalpy_kj_per_mol": 322}
{"bond": "C-N", "radicals_formed": "methyl radical ([CH3]) + C[N]CNC(=O)OCc1ccccc1", "bond_dissociation_enthalpy_kj_per_mol": 337}
{"bond": "C-H", "radicals_formed": "CN(C)CNC(=O)O[CH]c1ccccc1 + hydrogen atom ([H])", "bond_dissociation_enthalpy_kj_per_mol": 362}
{"bond": "C-N", "radicals_formed": "[CH2]N(C)C + [NH]C(=O)OCc1ccccc1", "bond_dissociation_enthalpy_kj_per_mol": 383}
{"bond": "C-H", "radicals_formed": "[CH2]N(C)CNC(=O)OCc1ccccc1 + hydrogen atom ([H])", "bond_dissociation_enthalpy_kj_per_mol": 390}
{"bond": "C-H", "radicals_formed": "CN(C)[CH]NC(=O)OCc1ccccc1 + hydrogen atom ([H])", "bond_dissociation_enthalpy_kj_per_mol": 396}
{"bond": "C-O", "radicals_formed": "CN(C)CN[C]=O + [O]Cc1ccccc1", "bond_dissociation_enthalpy_kj_per_mol": 417}
{"bond": "C-C", "radicals_formed": "[CH2]OC(=O)NCN(C)C + phenyl radical ([c]1ccccc1)", "bond_dissociation_enthalpy_kj_per_mol": 427}
{"bond": "C-N", "radicals_formed": "CN(C)C[NH] + O=[C]OCc1ccccc1", "bond_dissociation_enthalpy_kj_per_mol": 430}
{"bond": "N-H", "radicals_formed": "CN(C)C[N]C(=O)OCc1ccccc1 + hydrogen atom ([H])", "bond_dissociation_enthalpy_kj_per_mol": 452}
{"bond": "C-H", "radicals_formed": "CN(C)CNC(=O)OCc1c[c]ccc1 + hydrogen atom ([H])", "bond_dissociation_enthalpy_kj_per_mol": 471}
{"bond": "C-H", "radicals_formed": "CN(C)CNC(=O)OCc1cc[c]cc1 + hydrogen atom ([H])", "bond_dissociation_enthalpy_kj_per_mol": 471}
{"bond": "C-H", "radicals_formed": "CN(C)CNC(=O)OCc1[c]cccc1 + hydrogen atom ([H])", "bond_dissociation_enthalpy_kj_per_mol": 476}

CS(=O)CC(=N)N

{"bond": "C-S", "radicals_formed": "C[S]=O + [CH2]C(=N)N", "bond_dissociation_enthalpy_kj_per_mol": 211}
{"bond": "C-S", "radicals_formed": "methyl radical ([CH3]) + N=C(N)C[S]=O", "bond_dissociation_enthalpy_kj_per_mol": 238}
{"bond": "C-C", "radicals_formed": "[CH2]S(C)=O + N=[C]N", "bond_dissociation_enthalpy_kj_per_mol": 389}
{"bond": "C-H", "radicals_formed": "CS(=O)[CH]C(=N)N + hydrogen atom ([H])", "bond_dissociation_enthalpy_kj_per_mol": 400}
{"bond": "N-H", "radicals_formed": "CS(=O)CC(=[N])N + hydrogen atom ([H])", "bond_dissociation_enthalpy_kj_per_mol": 403}
{"bond": "C-N", "radicals_formed": "CS(=O)C[C]=N + amino radical ([NH2])", "bond_dissociation_enthalpy_kj_per_mol": 418}
{"bond": "N-H", "radicals_formed": "CS(=O)CC([NH])=N + hydrogen atom ([H])", "bond_dissociation_enthalpy_kj_per_mol": 429}
{"bond": "C-H", "radicals_formed": "[CH2]S(=O)CC(=N)N + hydrogen atom ([H])", "bond_dissociation_enthalpy_kj_per_mol": 430}

N#Cc1ccc2ccc(Cl)nc2c1

{"bond": "C-Cl", "radicals_formed": "N#Cc1ccc2cc[c]nc2c1 + chlorine atom ([Cl])", "bond_dissociation_enthalpy_kj_per_mol": 386}
{"bond": "C-H", "radicals_formed": "N#Cc1ccc2[c]cc(Cl)nc2c1 + hydrogen atom ([H])", "bond_dissociation_enthalpy_kj_per_mol": 474}
{"bond": "C-H", "radicals_formed": "N#Cc1c[c]c2ccc(Cl)nc2c1 + hydrogen atom ([H])", "bond_dissociation_enthalpy_kj_per_mol": 476}
{"bond": "C-H", "radicals_formed": "N#Cc1ccc2c[c]c(Cl)nc2c1 + hydrogen atom ([H])", "bond_dissociation_enthalpy_kj_per_mol": 481}
{"bond": "C-H", "radicals_formed": "N#Cc1[c]cc2ccc(Cl)nc2c1 + hydrogen atom ([H])", "bond_dissociation_enthalpy_kj_per_mol": 482}
{"bond": "C-H", "radicals_formed": "N#Cc1[c]c2nc(Cl)ccc2cc1 + hydrogen atom ([H])", "bond_dissociation_enthalpy_kj_per_mol": 490}
{"bond": "C-C", "radicals_formed": "[C]#N + Clc1ccc2cc[c]cc2n1", "bond_dissociation_enthalpy_kj_per_mol": 555}